## Reaction thermochemistry, computed (gas phase, 298.15 K, ±0.02 to 0.06 eV)

reaction: type; ΔH (eV); ΔG (eV)
CN=CCc1ccc([N+](=O)[O-])cc1 + [H][H] (hydrogen) → CNCCc1ccc([N+](=O)[O-])cc1: hydrogenation of the C=N bond; -0.893; -0.504
CN=CCc1ccc([N+](=O)[O-])cc1 + 3 [H][H] (hydrogen) → CN=CCc1ccc(N)cc1 + 2 O (water): reduction of the nitro group with hydrogen; -4.722; -4.586
CCc1cc(C#N)c(SC)c(C(=O)OCc2onc(Cl)c2Cl)c1F + C (methane) → C#N (hydrogen cyanide) + CCc1cc(C)c(SC)c(C(=O)OCc2onc(Cl)c2Cl)c1F: exchange of groups with methane; 0.332; 0.302
CCc1cc(C#N)c(SC)c(C(=O)OCc2onc(Cl)c2Cl)c1F + O[N+](=O)[O-] (nitric acid) → CCc1c(F)c(C(=O)OCc2onc(Cl)c2Cl)c(SC)c(C#N)c1[N+](=O)[O-] + O (water): nitration of the aromatic ring with nitric acid; -0.891; -0.816
C1=CC(C2CC2)C=CO1 + ClCl (chlorine) → ClC1(C2CC2)C=COC=C1 + Cl (hydrogen chloride): chlorination of a saturated carbon; -1.439; -1.394
C1=CC(C2CC2)C=CO1 + [H][H] (hydrogen) → CC(C)C1C=COC=C1: opening of the three-membered ring with hydrogen; -1.616; -1.266